Calculated reaction thermochemistry (gas phase, 298.15 K, machine-learned potential, ±0.9 kcal/mol):

reaction                                                                                           type                                                reaction enthalpy (kcal/mol)  Gibbs energy of reaction (kcal/mol)  log10 K
CC(=O)c1cccc2ccc(C#N)cc12 + ClCl → CC(=O)c1ccc(Cl)c2ccc(C#N)cc12 + Cl                              chlorination of the aromatic ring                   -28.3                         -27.8                                20.4
CC(=O)c1cccc2ccc(C#N)cc12 + ClCl → N#Cc1ccc2cccc(C(=O)CCl)c2c1 + Cl                                chlorination of a saturated carbon                  -24.2                         -23.4                                17.1
CC(=O)c1cccc2ccc(C#N)cc12 + ClCl → CC(=O)c1cc(Cl)cc2ccc(C#N)cc12 + Cl                              chlorination of the aromatic ring                   -28.6                         -28.1                                20.6
CC(=O)c1cccc2ccc(C#N)cc12 + O → CC(=O)c1cccc2ccc(C(N)=O)cc12                                       addition of water to the C≡N bond                   -19.0                         -7.6                                 5.6
CC(=O)c1cccc2ccc(C#N)cc12 + C → C#N + CC(=O)c1cccc2ccc(C)cc12                                      exchange of groups with methane                     8.2                           7.3                                  -5.4
CC(=O)c1cccc2ccc(C#N)cc12 + C#N → CC(O)(C#N)c1cccc2ccc(C#N)cc12                                    addition of hydrogen cyanide to the carbonyl group  -8.1                          3.6                                  -2.6
CC(=O)c1cccc2ccc(C#N)cc12 + CN → CN=C(C)c1cccc2ccc(C#N)cc12 + O                                    imine formation with methylamine                    -0.9                          0.1                                  -0.1
CC(=O)c1cccc2ccc(C#N)cc12 + O[N+](=O)[O-] → CC(=O)c1ccc([N+](=O)[O-])c2ccc(C#N)cc12 + O            nitration of the aromatic ring with nitric acid     -24.0                         -22.8                                16.7
CC(=O)c1cccc2ccc(C(=O)O)cc12 + NO → CC(=NO)c1cccc2ccc(C(=O)O)cc12 + O                              oxime formation                                     -11.6                         -10.0                                7.3
CC(=O)c1cccc2ccc(C(=O)O)cc12 + ClCl → O=C(O)c1ccc2cccc(C(=O)CCl)c2c1 + Cl                          chlorination of a saturated carbon                  -24.4                         -23.6                                17.3
CC(=O)c1cccc2ccc(C(=O)O)cc12 + O → CC(O)(O)c1cccc2ccc(C(=O)O)cc12                                  hydration of the carbonyl group                     -4.1                          7.9                                  -5.8
CC(=O)c1cccc2ccc(C(=O)O)cc12 + C#N → CC(O)(C#N)c1cccc2ccc(C(=O)O)cc12                              addition of hydrogen cyanide to the carbonyl group  -8.4                          3.2                                  -2.3
CC(=O)c1cccc2ccc(C(=O)O)cc12 + ClCl → CC(=O)c1cc(Cl)cc2ccc(C(=O)O)cc12 + Cl                        chlorination of the aromatic ring                   -28.9                         -28.4                                20.8
CC(=O)c1cccc2ccc(C(=O)O)cc12 → CC(=O)c1cccc2ccccc12 + O=C=O                                        loss of carbon dioxide                              -4.1                          -14.8                                10.9
CC(=O)c1cccc2ccc(C(=O)O)cc12 + CN → CNC(=O)c1ccc2cccc(C(C)=O)c2c1 + O                              condensation of the acid with methylamine           -7.2                          -6.5                                 4.8
CC(=O)c1cccc2ccc(C(=O)O)cc12 + CO → COC(=O)c1ccc2cccc(C(C)=O)c2c1 + O                              esterification with methanol                        -5.0                          -3.8                                 2.8
CC(=O)c1cccc2ccc(C(C)C)cc12 + CO → COC(C)(O)c1cccc2ccc(C(C)C)cc12                                  addition of methanol to the carbonyl group          -8.3                          5.2                                  -3.8
CC(=O)c1cccc2ccc(C(C)C)cc12 + CN → CN=C(C)c1cccc2ccc(C(C)C)cc12 + O                                imine formation with methylamine                    -2.3                          -1.1                                 0.8
CC(=O)c1cccc2ccc(C(C)C)cc12 + O → CC(C)c1ccc2cccc(C(C)(O)O)c2c1                                    hydration of the carbonyl group                     -3.5                          8.6                                  -6.3
CC(=O)c1cccc2ccc(C(C)C)cc12 + O[N+](=O)[O-] → CC(=O)c1cc([N+](=O)[O-])cc2ccc(C(C)C)cc12 + O        nitration of the aromatic ring with nitric acid     -30.7                         -29.1                                21.4
CC(=O)c1cccc2ccc(C(C)C)cc12 + ClCl → CC(=O)c1cccc2cc(Cl)c(C(C)C)cc12 + Cl                          chlorination of the aromatic ring                   -28.6                         -27.9                                20.4
CC(=O)c1cccc2ccc(C(C)C)cc12 + [H][H] → CC(C)c1ccc2cccc(C(C)O)c2c1                                  hydrogenation of the C=O bond                       -14.0                         -5.0                                 3.7
CC(=O)c1cccc2ccc(C(C)C)cc12 + C#N → CC(C)c1ccc2cccc(C(C)(O)C#N)c2c1                                addition of hydrogen cyanide to the carbonyl group  -8.4                          3.3                                  -2.4
CC(=O)c1cccc2ccc(C(C)C)cc12 + C → CC + CCc1ccc2cccc(C(C)=O)c2c1                                    exchange of groups with methane                     3.9                           2.8                                  -2.0
CC(=O)c1cccc2ccc(C(F)(F)F)cc12 + CO → COC(C)(O)c1cccc2ccc(C(F)(F)F)cc12                            addition of methanol to the carbonyl group          -9.1                          4.5                                  -3.3
CC(=O)c1cccc2ccc(C(F)(F)F)cc12 + O[N+](=O)[O-] → CC(=O)c1cc([N+](=O)[O-])cc2ccc(C(F)(F)F)cc12 + O  nitration of the aromatic ring with nitric acid     -29.1                         -27.5                                20.2
CC(=O)c1cccc2ccc(C(F)(F)F)cc12 + ClCl → CC(=O)c1ccc(Cl)c2ccc(C(F)(F)F)cc12 + Cl                    chlorination of the aromatic ring                   -28.5                         -28.0                                20.5
CC(=O)c1cccc2ccc(C(F)(F)F)cc12 + O → CC(O)(O)c1cccc2ccc(C(F)(F)F)cc12                              hydration of the carbonyl group                     -4.1                          7.9                                  -5.8
CC(=O)c1cccc2ccc(C(F)(F)F)cc12 + NO → CC(=NO)c1cccc2ccc(C(F)(F)F)cc12 + O                          oxime formation                                     -11.2                         -9.8                                 7.2
CC(=O)c1cccc2ccc(C(F)(F)F)cc12 + [H][H] → CC(O)c1cccc2ccc(C(F)(F)F)cc12                            hydrogenation of the C=O bond                       -14.5                         -5.6                                 4.1
CC(=O)c1cccc2ccc(C(F)(F)F)cc12 + C → CC(=O)c1cccc2ccc(C)cc12 + FC(F)F                              exchange of groups with methane                     4.9                           2.6                                  -1.9
CC(=O)c1cccc2ccc(C(F)(F)F)cc12 + ClCl → CC(=O)c1cccc2c(Cl)cc(C(F)(F)F)cc12 + Cl                    chlorination of the aromatic ring                   -28.1                         -27.5                                20.1